# Bond dissociation enthalpy by substituent, computed (isolated molecules, 298.15 K, machine-learned potential, ±0.5 kcal/mol)

| substituent | molecule | product | bond dissociation enthalpy (kcal/mol) |
| --- | --- | --- | --- |
| vinyl | C#CCC(O)CC=C | C#CC[CH]O + [CH2]C=C | 73.6 |
| phenyl | C#CCC(O)Cc1ccccc1 | C#CC[CH]O + [CH2]c1ccccc1 | 76.4 |
| amino | C#CCC(O)CN | C#CC[CH]O + [CH2]N | 82.4 |
| nitroamino | C#CCC(O)CN[N+](=O)[O-] | C#CC[CH]O + [CH2]N[N+](=O)[O-] | 83.4 |
| acetamido | C#CCC(O)CNC(C)=O | C#CC[CH]O + [CH2]NC(C)=O | 83.8 |
| isopropyl | C#CCC(O)CC(C)C | C#CC[CH]O + [CH2]C(C)C | 87.6 |
| nitro | C#CCC(O)C[N+](=O)[O-] | C#CC[CH]O + [CH2][N+](=O)[O-] | 88.6 |
| benzyl | C#CCC(O)CCc1ccccc1 | C#CC[CH]O + [CH2]Cc1ccccc1 | 89.0 |